**Conformers, calculated (isolated molecules, atoms numbered as in the SMILES, hydrogens last, from a machine-learned potential, ±0.1 kcal/mol)**

c1nnc2c(n1)C[C@H](C[C@H]1CC[C@H]3CCCC[C@@H]3C1)CC2

conformer: shape | relative energy (kcal/mol)
1: C7-C8-C9-C10 180°; C8-C9-C10-C11 -177° | 0.00
2: C7-C8-C9-C10 96°; C8-C9-C10-C11 178° | 1.46
3: C7-C8-C9-C10 174°; C8-C9-C10-C11 106° | 1.53
4: C7-C8-C9-C10 170°; C8-C9-C10-C11 178° | 3.96

c1nnc2c(n1)C[C@H](C[C@H]1CC[C@@H]3CCCC[C@@H]3C1)CC2

1: C7-C8-C9-C10 56°; C8-C9-C10-C11 59°; C9 on C10 equatorial; C14 on C13 equatorial; C17 on C18 axial; C12 on C13 axial; C19 on C18 equatorial | 0.00
2: C7-C8-C9-C10 179°; C8-C9-C10-C11 176°; C9 on C10 equatorial; C14 on C13 equatorial; C17 on C18 axial; C12 on C13 axial; C19 on C18 equatorial | 3.30
3: C7-C8-C9-C10 178°; C8-C9-C10-C11 176°; C9 on C10 equatorial; C14 on C13 equatorial; C17 on C18 axial; C12 on C13 axial; C19 on C18 equatorial | 3.34
4: C7-C8-C9-C10 -49°; C8-C9-C10-C11 167°; C9 on C10 equatorial; C14 on C13 equatorial; C17 on C18 axial; C12 on C13 axial; C19 on C18 equatorial | 4.37
5: C7-C8-C9-C10 57°; C8-C9-C10-C11 60° | 6.10

c1nnc2c(n1)C[C@H](C[C@@H]1CC[C@H]3CCCC[C@@H]3C1)CC2

1: C7-C8-C9-C10 56°; C8-C9-C10-C11 -178°; C9 on C10 equatorial; C14 on C13 equatorial; C17 on C18 equatorial; C12 on C13 equatorial; C19 on C18 equatorial | 0.00
2: C7-C8-C9-C10 177°; C8-C9-C10-C11 -59°; C9 on C10 equatorial; C14 on C13 equatorial; C17 on C18 equatorial; C12 on C13 equatorial; C19 on C18 equatorial | 0.36
3: C7-C8-C9-C10 144°; C8-C9-C10-C11 -178°; C9 on C10 equatorial; C14 on C13 equatorial; C17 on C18 equatorial; C12 on C13 equatorial; C19 on C18 equatorial | 1.86
4: C7-C8-C9-C10 -87°; C8-C9-C10-C11 -175°; C9 on C10 equatorial; C14 on C13 equatorial; C17 on C18 equatorial; C12 on C13 equatorial; C19 on C18 equatorial | 3.02
5: C7-C8-C9-C10 -48°; C8-C9-C10-C11 -67°; C9 on C10 equatorial; C14 on C13 equatorial; C17 on C18 equatorial; C12 on C13 equatorial; C19 on C18 equatorial | 3.29

c1nnc2c(n1)C[C@H](CC1CCCC1)SC2

1: C7-C8-C9-C10 177°; C8-C9-C10-C11 -175° | 0.00
2: C7-C8-C9-C10 173°; C8-C9-C10-C11 180° | 0.19
3: C7-C8-C9-C10 58°; C8-C9-C10-C11 58° | 0.29
4: C7-C8-C9-C10 65°; C8-C9-C10-C11 175° | 0.60
5: C7-C8-C9-C10 66°; C8-C9-C10-C11 160° | 1.69

c1nnc2c(n1)CC[C@H]1CCNC[C@H]21

1: C8 on C9 equatorial; C4 on C14 equatorial | 0.00
2: C8 on C9 equatorial; C4 on C14 equatorial | 0.92
3: differs in other angles | 6.10

c1nnc2c(n1)CC[C@H]1CCNC[C@@H]21

1: C8 on C9 axial; C4 on C14 equatorial | 0.00
2: C8 on C9 axial; C4 on C14 equatorial | 3.80
3: C8 on C9 equatorial; C4 on C14 axial | 4.09
4: differs in other angles | 5.03
5: differs in other angles | 5.47